Interaction energies (computed, gas phase, molecules kept rigid in the shapes that they have in contact, zero with the same shapes far apart, from a machine-learned potential, ±0.1 kcal/mol)

ethane, CC and dimethyl disulfide, CSSC, H···S:

| distance (Å) | interaction energy (kcal/mol) |
| --- | --- |
| 2.71 | -0.8 |
| 2.91 | -1.8 |
| 3.11 | -2.1 |
| 3.31 | -1.9 |
| 3.51 | -1.7 |
| 3.81 | -1.3 |
| 4.11 | -0.9 |
| 4.61 | -0.5 |
| 5.11 | -0.3 |
| 6.11 | -0.1 |
| 7.11 | -0.1 |
| 9.11 | 0.0 |

O=CCCCBr and bromomethane, CBr, C···Br:

| distance (Å) | interaction energy (kcal/mol) |
| --- | --- |
| 3.10 | -2.0 |
| 3.30 | -3.9 |
| 3.50 | -4.3 |
| 3.70 | -4.1 |
| 3.90 | -3.6 |
| 4.20 | -2.8 |
| 4.50 | -2.1 |
| 5.00 | -1.3 |
| 5.50 | -0.8 |
| 6.50 | -0.3 |
| 7.50 | -0.2 |
| 9.50 | -0.1 |

bromomethane, CBr and toluene, Cc1ccccc1, Br···C:

| distance (Å) | interaction energy (kcal/mol) |
| --- | --- |
| 3.48 | -2.3 |
| 3.68 | -3.8 |
| 3.88 | -4.2 |
| 4.08 | -3.9 |
| 4.28 | -3.5 |
| 4.58 | -2.7 |
| 4.88 | -2.1 |
| 5.38 | -1.3 |
| 5.88 | -0.8 |
| 6.88 | -0.4 |
| 7.88 | -0.2 |
| 9.88 | -0.1 |

OB(O)CF and hydrogen fluoride, F, O···H:

| distance (Å) | interaction energy (kcal/mol) |
| --- | --- |
| 1.32 | -0.7 |
| 1.52 | -8.3 |
| 1.72 | -9.9 |
| 1.92 | -9.1 |
| 2.12 | -7.6 |
| 2.42 | -5.3 |
| 2.72 | -3.5 |
| 3.22 | -1.6 |
| 3.72 | -0.7 |
| 4.72 | -0.1 |
| 5.72 | 0.0 |
| 7.72 | 0.0 |

bromomethane, CBr and butane, CCCC, Br···H:

| distance (Å) | interaction energy (kcal/mol) |
| --- | --- |
| 2.76 | -1.1 |
| 2.96 | -1.9 |
| 3.16 | -2.1 |
| 3.36 | -2.0 |
| 3.56 | -1.7 |
| 3.86 | -1.4 |
| 4.16 | -1.0 |
| 4.66 | -0.6 |
| 5.16 | -0.4 |
| 6.16 | -0.2 |
| 7.16 | -0.1 |
| 9.16 | 0.0 |

CP(C)[SiH2]CBr and methylamine, CN, P···H:

| distance (Å) | interaction energy (kcal/mol) |
| --- | --- |
| 2.44 | -3.9 |
| 2.64 | -5.3 |
| 2.84 | -5.6 |
| 3.04 | -5.4 |
| 3.24 | -4.9 |
| 3.54 | -4.0 |
| 3.84 | -3.1 |
| 4.34 | -1.9 |
| 4.84 | -1.2 |
| 5.84 | -0.5 |
| 6.84 | -0.2 |
| 8.84 | -0.1 |